Conformers (calculated, isolated molecules, atoms numbered as in the SMILES, hydrogens last, ±0.1 kcal/mol):

**Cc1scnc1/C=N/O**

conformer	shape	ΔE (kcal/mol)
1	N5-C6-C7-N8 180°; C7-N8-O9-H15 180°	0.00
2	N5-C6-C7-N8 0°; C7-N8-O9-H15 180°	2.89

**Cc1scnc1N[C@@H](N(C)C)C1(C(C)(C)C)CC1**

conformer	shape	ΔE (kcal/mol)
1	N5-C6-N7-C8 -130°; C6-N7-C8-N9 92°; N7-C8-N9-C10 60°; N7-C8-C12-C13 174°; C8-C12-C13-C14 82°	0.00
2	N5-C6-N7-C8 32°; C6-N7-C8-N9 89°; N7-C8-N9-C10 58°; N7-C8-C12-C13 176°; C8-C12-C13-C14 -39°	0.06
3	N5-C6-N7-C8 23°; C6-N7-C8-N9 87°; N7-C8-N9-C10 -36°; N7-C8-C12-C13 89°; C8-C12-C13-C14 74°	0.69
4	N5-C6-N7-C8 32°; C6-N7-C8-N9 92°; N7-C8-N9-C10 -47°; N7-C8-C12-C13 -75°; C8-C12-C13-C14 159°	1.84
5	N5-C6-N7-C8 -21°; C6-N7-C8-N9 107°; N7-C8-N9-C10 46°; N7-C8-C12-C13 91°; C8-C12-C13-C14 -47°	1.94